**Bonds broken and formed (computed, gas phase, 298.15 K, bond dissociation enthalpies in kcal/mol, ±0.6 kcal/mol)**

C=C(COC=Cc1ccc(C)cc1)C(F)F + C (methane) -> CCOC=Cc1ccc(C)cc1 + C=CC(F)F
Broken: C-C in C=C(COC=Cc1ccc(C)cc1)C(F)F 100.5, C-H in C (methane) 104.7
Formed: C-C in CCOC=Cc1ccc(C)cc1 88.8, C-H in C=CC(F)F 112.2
ΔH = 205.2 - 201.0 = 4.2 kcal/mol

C#Cc1ccc(OC(C)=O)nn1 + N (ammonia) -> CC(=O)Oc1ccc(N)nn1 + C#C (acetylene)
Broken: C-C in C#Cc1ccc(OC(C)=O)nn1 134.6, N-H in N (ammonia) 107.2
Formed: C-N in CC(=O)Oc1ccc(N)nn1 106.4, C-H in C#C (acetylene) 133.2
ΔH = 241.8 - 239.6 = 2.2 kcal/mol

CC(C)C(N)C[N+](=O)[O-] + ClCl (chlorine) -> CC(C)C(Cl)C[N+](=O)[O-] + NCl
Broken: C-N in CC(C)C(N)C[N+](=O)[O-] 85.9, Cl-Cl in ClCl (chlorine) 57.8
Formed: C-Cl in CC(C)C(Cl)C[N+](=O)[O-] 83.5, N-Cl in NCl 61.3
ΔH = 143.7 - 144.8 = -1.1 kcal/mol